Calculated enthalpies of isomers (gas phase, 298.15 K)

C9H15NO2S2 (±1 kJ/mol):

isomer	ΔH relative to the lowest isomer listed (kJ/mol)
C=C[C@H]1C[C@@H]2SCN[C@]2(CO)SCO1	0
C=C[C@H]1C[C@H]2SCN[C@@]2(CO)SCO1	2
C=C[C@H]1C[C@H]2SCN[C@]2(CO)SCO1	10
C=C[C@H]1C[C@@H]2SCN[C@@]2(CO)SCO1	14

C6H9NO4 (±2 kJ/mol):

isomer	ΔH relative to the lowest isomer listed (kJ/mol)
CC(=O)NCC(=O)CC(=O)O	0
NC(=O)[C@H]1C[C@H](CO)C(=O)O1	9
C/N=C(\CCC(=O)O)C(=O)O	23
O=C(O)C[C@H]1NC(=O)[C@@H]1CO	63
NC(=O)C[C@H](C(=O)O)[C@H]1CO1	90
CC(=O)NCC(=O)C(=O)CO	100
COC(=O)C[C@](O)(C#N)CO	117
C=CCC(=O)C[C@H](O)[N+](=O)[O-]	407